## Calculated conformers of O/N=C(/CS)c1cccs1 (gas phase, atoms numbered as in the SMILES, hydrogens last, ±0.1 kcal/mol)

conformer: shape | energy above the lowest (kcal/mol)
1: H11-O1-N2-C3 -179°; N2-C3-C4-S5 105°; C3-C4-S5-H14 -60°; N2-C3-C6-C7 -179° | 0.00
2: H11-O1-N2-C3 180°; N2-C3-C4-S5 103°; C3-C4-S5-H14 60°; N2-C3-C6-C7 173° | 0.34
3: H11-O1-N2-C3 -178°; N2-C3-C4-S5 103°; C3-C4-S5-H14 -65°; N2-C3-C6-C7 -7° | 1.11
4: H11-O1-N2-C3 178°; N2-C3-C4-S5 -105°; C3-C4-S5-H14 -70°; N2-C3-C6-C7 19° | 1.27
5: H11-O1-N2-C3 -179°; N2-C3-C4-S5 102°; C3-C4-S5-H14 161°; N2-C3-C6-C7 -8° | 2.89